Vibrations (computed, gas phase, harmonic):

**C#CC[C@H]1C(=O)NC(=O)[C@@H]1Cc1ccccc1, C14H13NO2**

Frequencies (harmonic, cm-1): 22, 36, 61, 67, 93, 118, 139, 187, 190, 242, 289, 337, 356, 374, 414, 447, 471, 502, 569, 592, 610, 628, 636, 649, 656, 659, 688, 717, 739, 774, 791, 856, 870, 877, 926, 942, 976, 994, 996, 1009, 1018, 1032, 1052, 1080, 1104, 1140, 1173, 1180, 1199, 1204, 1229, 1237, 1254, 1292, 1315, 1341, 1343, 1359, 1369, 1375, 1384, 1395, 1484, 1488, 1491, 1534, 1631, 1654, 1798, 1840, 2177, 3032, 3043, 3058, 3063, 3101, 3115, 3166, 3180, 3189, 3196, 3208, 3460, 3622
Zero-point energy: 150.3 kcal/mol
Entropy at 298.15 K (vibrations below 60 cm^-1 counted as 60): 514.6 J/(mol K)
Rotational constants (GHz): 0.586, 0.410, 0.322

**C#CC[C@H]1C(=O)NC(=O)[C@H]1O, C7H7NO3**

Frequencies (harmonic, cm-1): 62, 84, 118, 158, 233, 244, 260, 311, 336, 391, 454, 530, 553, 632, 641, 648, 666, 669, 731, 796, 809, 885, 908, 978, 1011, 1098, 1166, 1210, 1216, 1241, 1285, 1324, 1350, 1366, 1377, 1403, 1421, 1471, 1807, 1853, 2179, 3001, 3068, 3114, 3120, 3461, 3621, 3773
Zero-point energy: 84.4 kcal/mol
Entropy at 298.15 K (vibrations below 60 cm^-1 counted as 60): 413.3 J/(mol K)
Rotational constants (GHz): 1.346, 1.191, 0.988

**C#CC[C@H]1C(=O)NC(=O)[C@@H]1O, C7H7NO3**

Frequencies (harmonic, cm-1): 45, 67, 115, 138, 206, 242, 274, 329, 352, 373, 441, 521, 586, 606, 634, 649, 659, 668, 706, 756, 838, 888, 926, 987, 1053, 1117, 1132, 1193, 1218, 1251, 1304, 1306, 1352, 1370, 1372, 1390, 1438, 1476, 1808, 1854, 2178, 3008, 3061, 3068, 3110, 3461, 3618, 3791
Zero-point energy: 84.3 kcal/mol
Entropy at 298.15 K (vibrations below 60 cm^-1 counted as 60): 418.6 J/(mol K)
Rotational constants (GHz): 1.527, 0.948, 0.781

**C#CC[C@H]1C(=O)NC(=O)[C@H]1OC, C8H9NO3**

Frequencies (harmonic, cm-1): 44, 57, 102, 121, 142, 182, 210, 230, 269, 329, 358, 379, 444, 474, 607, 614, 639, 645, 658, 661, 738, 761, 854, 920, 928, 949, 1001, 1066, 1118, 1164, 1190, 1194, 1218, 1246, 1264, 1298, 1342, 1354, 1372, 1381, 1396, 1478, 1484, 1500, 1521, 1803, 1847, 2178, 3023, 3052, 3067, 3075, 3100, 3124, 3156, 3463, 3619
Zero-point energy: 102.1 kcal/mol
Entropy at 298.15 K (vibrations below 60 cm^-1 counted as 60): 447.7 J/(mol K)
Rotational constants (GHz): 1.198, 0.858, 0.564

**C#CC[C@H]1C(=O)NC(=O)[C@@H]1OC, C8H9NO3**

Frequencies (harmonic, cm-1): 33, 64, 93, 122, 134, 174, 217, 230, 273, 328, 344, 368, 444, 520, 587, 619, 636, 649, 663, 667, 701, 756, 834, 895, 927, 988, 1022, 1063, 1128, 1176, 1188, 1195, 1207, 1252, 1264, 1310, 1338, 1352, 1372, 1380, 1410, 1476, 1482, 1497, 1526, 1806, 1849, 2178, 2992, 3019, 3059, 3067, 3108, 3110, 3158, 3462, 3616
Zero-point energy: 102.0 kcal/mol
Entropy at 298.15 K (vibrations below 60 cm^-1 counted as 60): 448.2 J/(mol K)
Rotational constants (GHz): 1.219, 0.807, 0.624

**C#CC[C@H]1C(=O)NC(=O)[C@H]1OC(C)=O, C9H9NO4**

Frequencies (harmonic, cm-1): 37, 58, 62, 81, 92, 106, 147, 162, 238, 262, 263, 332, 342, 413, 456, 536, 562, 604, 630, 642, 650, 654, 669, 679, 723, 798, 812, 895, 912, 936, 987, 1023, 1027, 1075, 1098, 1165, 1200, 1215, 1268, 1276, 1292, 1335, 1352, 1372, 1380, 1400, 1418, 1479, 1482, 1487, 1802, 1813, 1858, 2180, 3064, 3066, 3073, 3109, 3119, 3142, 3185, 3461, 3623
Zero-point energy: 108.1 kcal/mol
Entropy at 298.15 K (vibrations below 60 cm^-1 counted as 60): 490.8 J/(mol K)
Rotational constants (GHz): 1.015, 0.559, 0.522